Computed bond dissociation enthalpies (gas phase, 298.15 K, ±0.5 kcal/mol):

Clc1noc(Br)n1:

| bond | radicals formed | bond dissociation enthalpy (kcal/mol) |
| --- | --- | --- |
| C-Br | Clc1n[c]on1 + [Br] | 84.0 |
| C-Cl | [Cl] + Brc1n[c]no1 | 99.0 |

CC(=O)OCOC=CN:

| bond | radicals formed | bond dissociation enthalpy (kcal/mol) |
| --- | --- | --- |
| C-O | [CH2]OC(C)=O + NC=C[O] | 53.0 |
| N-H | CC(=O)OCOC=C[NH] + [H] | 85.7 |
| C-O | CC([O])=O + [CH2]OC=CN | 90.2 |
| C-C | [CH3] + NC=COCO[C]=O | 94.7 |
| C-O | C[C]=O + NC=COC[O] | 97.8 |
| C-O | CC(=O)OC[O] + [CH]=CN | 99.0 |
| C-H | [CH2]C(=O)OCOC=CN + [H] | 99.5 |
| C-H | CC(=O)O[CH]OC=CN + [H] | 100.2 |
| C-N | [CH]=COCOC(C)=O + [NH2] | 103.4 |
| C-H | CC(=O)OCOC=[C]N + [H] | 108.5 |
| C-H | CC(=O)OCO[C]=CN + [H] | 111.4 |

N#CCF:

| bond | radicals formed | bond dissociation enthalpy (kcal/mol) |
| --- | --- | --- |
| C-H | N#C[CH]F + [H] | 92.8 |
| C-F | [CH2]C#N + [F] | 98.7 |
| C-C | [C]#N + [CH2]F | 115.4 |

C#CC1COC(C=O)C1:

| bond | radicals formed | bond dissociation enthalpy (kcal/mol) |
| --- | --- | --- |
| C-C | C#CC1C[CH]OC1 + [CH]=O | 77.6 |
| C-H | C#CC1CO[C](C=O)C1 + [H] | 79.1 |
| C-H | C#C[C]1COC(C=O)C1 + [H] | 87.1 |
| C-H | C#CC1COC([C]=O)C1 + [H] | 89.9 |
| C-H | C#CC1[CH]OC(C=O)C1 + [H] | 95.2 |
| C-H | C#CC1[CH]C(C=O)OC1 + [H] | 99.5 |
| C-C | [C]#C + O=CC1C[CH]CO1 | 122.9 |
| C-H | [C]#CC1COC(C=O)C1 + [H] | 133.6 |